# Proton affinities (calculated, isolated molecules, 298.15 K, machine-learned potential, ±0.5 kcal/mol)

## N#CCCC1CO1

| ion formed | atom | proton affinity (kcal/mol) |
| --- | --- | --- |
| [NH+]#CCCC1CO1 | N | 193.8 |
| N#CCCC1C[OH+]1 | O | 191.4 |

## N#CCC[SiH3]

| ion formed | atom | proton affinity (kcal/mol) |
| --- | --- | --- |
| [NH+]#CCC[SiH3] | N | 190.4 |

## CCC(S)C(=O)NCS

| ion formed | atom | proton affinity (kcal/mol) |
| --- | --- | --- |
| CCC(S)C(=[OH+])NCS | O | 211.0 |

## CCNC(=O)C(C)CC

| ion formed | atom | proton affinity (kcal/mol) |
| --- | --- | --- |
| CCNC(=[OH+])C(C)CC | O | 218.5 |

## CCNC(=O)C(O)CF

| ion formed | atom | proton affinity (kcal/mol) |
| --- | --- | --- |
| CCNC(=[OH+])C(O)CF | O | 212.3 |

## CNC(=O)CCC1CC1

| ion formed | atom | proton affinity (kcal/mol) |
| --- | --- | --- |
| CNC(=[OH+])CCC1CC1 | O | 220.5 |

## C#CC(C)C(=O)O

| ion formed | atom | proton affinity (kcal/mol) |
| --- | --- | --- |
| C#CC(C)C(O)=[OH+] | O | 194.4 |

## C=C(C)C(C)C(=O)O

| ion formed | atom | proton affinity (kcal/mol) |
| --- | --- | --- |
| C=C(C)C(C)C(O)=[OH+] | O | 198.3 |